Conformers (computed, gas phase, atoms numbered as in the SMILES, hydrogens last, from a machine-learned potential, ±0.1 kcal/mol):

C(=C/C1CCCCCC1)/c1cccc2c1nnc1snnc12

| conformer | shape | ΔE (kcal/mol) |
| --- | --- | --- |
| 1 | C1-C2-C3-C4 -133°; C2-C1-C10-C11 -41° | 0.00 |
| 2 | C1-C2-C3-C4 -126°; C2-C1-C10-C11 -43° | 0.03 |
| 3 | C1-C2-C3-C4 -109°; C2-C1-C10-C11 43° | 0.12 |
| 4 | C1-C2-C3-C4 -111°; C2-C1-C10-C11 44° | 0.14 |
| 5 | C1-C2-C3-C4 -119°; C2-C1-C10-C11 -125° | 0.74 |

C(=C\C1CCCCCC1)/c1cccc2c1nnc1snnc12

| conformer | shape | ΔE (kcal/mol) |
| --- | --- | --- |
| 1 | C1-C2-C3-C4 -115°; C2-C1-C10-C11 26° | 0.00 |
| 2 | C1-C2-C3-C4 -124°; C2-C1-C10-C11 -28° | 0.05 |
| 3 | C1-C2-C3-C4 116°; C2-C1-C10-C11 -27° | 0.28 |
| 4 | C1-C2-C3-C4 117°; C2-C1-C10-C11 25° | 0.29 |
| 5 | C1-C2-C3-C4 -127°; C2-C1-C10-C11 -30° | 0.40 |

FC(F)/C=C/C=C/C(F)(F)F

| conformer | shape | ΔE (kcal/mol) |
| --- | --- | --- |
| 1 | F1-C2-C4-C5 -121°; C4-C5-C6-C7 -180°; C6-C7-C8-F9 121° | 0.00 |
| 2 | F1-C2-C4-C5 -122°; C4-C5-C6-C7 35°; C6-C7-C8-F9 -120° | 2.69 |

FC(F)/C=C/C=C\C(F)(F)F

| conformer | shape | ΔE (kcal/mol) |
| --- | --- | --- |
| 1 | F1-C2-C4-C5 121°; C4-C5-C6-C7 180°; C6-C7-C8-F9 -122° | 0.00 |
| 2 | F1-C2-C4-C5 125°; C4-C5-C6-C7 -47°; C6-C7-C8-F9 -39° | 3.62 |

N#COc1nnc2ccc(N)cc2n1

| conformer | shape | ΔE (kcal/mol) |
| --- | --- | --- |
| 1 | C2-O3-C4-N5 179°; C9-C10-N11-H17 -165° | 0.00 |
| 2 | C2-O3-C4-N5 -1°; C9-C10-N11-H17 165° | 0.96 |

CC(C)(C)c1ccn(Cc2ccnc3c(S(N)(=O)=O)cccc23)n1

| conformer | shape | ΔE (kcal/mol) |
| --- | --- | --- |
| 1 | C1-C2-C5-C6 122°; C7-N8-C9-C10 48°; N8-C9-C10-C11 -119°; C14-C15-S16-N17 -53°; C15-S16-N17-H40 56°; hydrogen bond N17-H···N13 2.21 Å | 0.00 |
| 2 | C1-C2-C5-C6 6°; C7-N8-C9-C10 -88°; N8-C9-C10-C11 -3°; C14-C15-S16-N17 -57°; C15-S16-N17-H40 -148° | 1.41 |
| 3 | C1-C2-C5-C6 -129°; C7-N8-C9-C10 -91°; N8-C9-C10-C11 -1°; C14-C15-S16-N17 -57°; C15-S16-N17-H40 81° | 1.44 |
| 4 | C1-C2-C5-C6 61°; C7-N8-C9-C10 -50°; N8-C9-C10-C11 118°; C14-C15-S16-N17 -57°; C15-S16-N17-H40 -148° | 1.54 |
| 5 | C1-C2-C5-C6 162°; C7-N8-C9-C10 48°; N8-C9-C10-C11 -119°; C14-C15-S16-N17 -58°; C15-S16-N17-H40 -149° | 1.57 |